Electron affinities of radicals, computed (isolated molecules, 298.15 K, from a machine-learned potential, ±0.5 kcal/mol):

{"radical": "CN(C[N+](=O)[O-])C(=O)[CH]Br", "anion": "CN(C[N+](=O)[O-])C(=O)[CH-]Br", "electron_affinity_kcal_per_mol": 56.2}
{"radical": "CN(C[N+](=O)[O-])C(=O)[CH]C#N", "anion": "CN(C[N+](=O)[O-])C(=O)[CH-]C#N", "electron_affinity_kcal_per_mol": 73.0}
{"radical": "CN(C[N+](=O)[O-])C(=O)[CH]C(=O)O", "anion": "CN(C[N+](=O)[O-])C(=O)[CH-]C(=O)O", "electron_affinity_kcal_per_mol": 79.1}
{"radical": "CN(C[N+](=O)[O-])C(=O)CC([O])=O", "anion": "CN(C[N+](=O)[O-])C(=O)CC(=O)[O-]", "electron_affinity_kcal_per_mol": 95.8}